Conformers, computed (isolated molecules, atoms numbered as in the SMILES, hydrogens last, machine-learned potential, ±0.1 kcal/mol):

**CC(=O)O[C@H](CO)CCN**

conformer: shape, relative energy (kcal/mol)
- 1: C1-C2-O4-C5 -180°; C2-O4-C5-C6 -83°; O4-C5-C6-O7 -169°; C5-C6-O7-H17 78°; O4-C5-C8-C9 70°; hydrogen bond O7-H···N10 1.98 Å, 0.00
- 2: C1-C2-O4-C5 179°; C2-O4-C5-C6 -80°; O4-C5-C6-O7 -71°; C5-C6-O7-H17 -77°; O4-C5-C8-C9 174°; hydrogen bond O7-H···N10 1.98 Å, 0.12
- 3: C1-C2-O4-C5 176°; C2-O4-C5-C6 58°; O4-C5-C6-O7 -94°; C5-C6-O7-H17 57°; O4-C5-C8-C9 -172°; hydrogen bond O7-H···O3 1.88 Å, 1.02
- 4: C1-C2-O4-C5 -176°; C2-O4-C5-C6 -72°; O4-C5-C6-O7 95°; C5-C6-O7-H17 -46°; O4-C5-C8-C9 -60°; hydrogen bond O7-H···O3 1.92 Å, 1.93

**NS(=O)(=O)c1cc(/N=N/c2ccccc2)nc(/C=N\OCCO)n1**

- 1: H25-N1-S2-O3 -175°; N1-S2-C5-C6 -138°; C6-C7-N8-N9 -24°; N8-N9-C10-C11 2°; N16-C17-C18-N19 -148°; hydrogen bond N1-H···O23 1.93 Å; hydrogen bond O23-H···N24 1.94 Å, 0.00
- 2: H25-N1-S2-O3 -40°; N1-S2-C5-C6 -137°; C6-C7-N8-N9 -141°; N8-N9-C10-C11 7°; N16-C17-C18-N19 -148°; hydrogen bond N1-H···O23 1.97 Å; hydrogen bond O23-H···O20 2.19 Å; hydrogen bond O23-H···N24 1.94 Å, 1.08
- 3: H25-N1-S2-O3 44°; N1-S2-C5-C6 -138°; C6-C7-N8-N9 -150°; N8-N9-C10-C11 -4°; N16-C17-C18-N19 -147°; hydrogen bond N1-H···O23 1.93 Å; hydrogen bond O23-H···N24 1.94 Å, 1.33
- 4: H25-N1-S2-O3 8°; N1-S2-C5-C6 -123°; C6-C7-N8-N9 -9°; N8-N9-C10-C11 -175°; N16-C17-C18-N19 -40°; hydrogen bond O23-H···N16 2.12 Å, 3.23

**CC(=O)N[C@]12CCCC[C@]1(C#Cc1csc(C)n1)CC2**

- 1: C1-C2-N4-C5 174°; C2-N4-C5-C6 -73°; N4 on C5 axial; C20 on C5 equatorial; C11 on C10 axial; C19 on C10 equatorial, 0.00
- 2: C1-C2-N4-C5 176°; C2-N4-C5-C6 -73°; N4 on C5 axial; C20 on C5 equatorial; C11 on C10 axial; C19 on C10 equatorial, 0.02
- 3: C1-C2-N4-C5 173°; C2-N4-C5-C6 -72°; N4 on C5 axial; C20 on C5 equatorial; C11 on C10 axial; C19 on C10 equatorial, 0.07
- 4: C1-C2-N4-C5 -6°; C2-N4-C5-C6 -70°; N4 on C5 axial; C20 on C5 equatorial; C11 on C10 axial; C19 on C10 equatorial, 2.67

**CC(=O)N[C@]12CCCC[C@@]1(C#Cc1csc(C)n1)CC2**

- 1: C1-C2-N4-C5 -172°; C2-N4-C5-C6 -72°, 0.00
- 2: C1-C2-N4-C5 -172°; C2-N4-C5-C6 -73°, 0.00
- 3: C1-C2-N4-C5 173°; C2-N4-C5-C6 -68°, 0.60
- 4: C1-C2-N4-C5 -173°; C2-N4-C5-C6 -71°, 0.92
- 5: C1-C2-N4-C5 176°; C2-N4-C5-C6 -68°; N4 on C5 equatorial; C20 on C5 axial; C11 on C10 axial; C19 on C10 axial, 0.92

**OO[C@H]1CCC[C@H](O)C1**

- 1: H10-O1-O2-C3 119°; O1-O2-C3-C4 64°; C6-C7-O8-H19 176°; O2 on C3 axial; O8 on C7 equatorial, 0.00
- 2: H10-O1-O2-C3 -117°; O1-O2-C3-C4 173°; C6-C7-O8-H19 -179°; O2 on C3 equatorial; O8 on C7 axial, 0.03
- 3: H10-O1-O2-C3 113°; O1-O2-C3-C4 66°; C6-C7-O8-H19 59°; O2 on C3 equatorial; O8 on C7 axial, 0.04
- 4: H10-O1-O2-C3 111°; O1-O2-C3-C4 169°; C6-C7-O8-H19 58°; O2 on C3 axial; O8 on C7 equatorial, 0.37
- 5: H10-O1-O2-C3 116°; O1-O2-C3-C4 -65°; C6-C7-O8-H19 60°; O2 on C3 equatorial; O8 on C7 axial, 0.75